Isomers, calculated (isolated molecules, 298.15 K)

C15H18O (±0.3 kcal/mol)

isomer: enthalpy above the lowest of these (kcal/mol)
C=CC[C@H](C=C)O/C=C\Cc1ccccc1: 0.0
C=CC[C@H](C=C)O/C=C/Cc1ccccc1: 0.7

C10H22OSi (±0.2 kcal/mol)

CC(C)(C)[C@H](O)/C=C/[Si](C)(C)C: 0.0
CC(C)(C)[C@H](O)/C=C\[Si](C)(C)C: 1.7

C13H24N2O (±0.3 kcal/mol)

C1CC[C@H](O[C@H]2CN[C@@H]3CCC[C@@H]32)CNC1: 0.0
C1CC[C@H](O[C@H]2CN[C@@H]3CCC[C@H]32)CNC1: 9.6
C1CC[C@H](O[C@@H]2CN[C@H]3CCC[C@H]23)CNC1: 10.1
C1CC[C@H](O[C@@H]2CN[C@@H]3CCC[C@H]32)CNC1: 10.4

C5H6Br2 (±0.3 kcal/mol)

Br/C=C\[C@H]1C[C@H]1Br: 0.0
C#CCCC(Br)Br: 5.0

C5H14N2Si (±0.18 kcal/mol)

C[Si](C)(C)[C@H]1C[N@]1N: 0.0
C[Si](C)(C)[C@H]1C[N@@]1N: 0.7

C12H23N3 (±0.7 kcal/mol)

C1CC[C@]23CCCC[C@@H]2NCN[C@@H]3NC1: 0.0
N[C@@]12CCC[C@]1(N[C@H]1CCNC1)CCC2: 2.1
C1CN[C@]23CNCC[C@H]2CNCC[C@H]3C1: 6.6
C=C[C@H]1CC[C@H](CC2NCCCN2)CN1: 16.5

C13H11NO2 (±0.7 kcal/mol)

Cc1ccc(-c2cccnc2C(=O)O)cc1: 0.0
O=C(O)c1cccc(Cc2ccncc2)c1: 0.5
O=C(O)Cc1cccc(-c2ccncc2)c1: 0.6
O=C(O)c1cccnc1Cc1ccccc1: 1.5
COC(=O)c1ncccc1-c1ccccc1: 15.0

C8H10FNO4S2 (±0.7 kcal/mol)

CS(=O)(=O)c1cccc(S(=O)(=O)NCF)c1: 0.0
CS(=O)(=O)CNS(=O)(=O)c1cccc(F)c1: 1.9